Reaction energies (calculated, gas phase, 298.15 K, ±0.7 kcal/mol):

reaction	type	reaction enthalpy (kcal/mol)
BrCC=Cc1cccs1 + hydrogen chloride (Cl) = ClC(CBr)Cc1cccs1	addition of hydrogen chloride to the C=C bond	-12.3
CC(=O)CC(N)CN + methanol (CO) = COC(C)(O)CC(N)CN	addition of methanol to the carbonyl group	-9.6
CC(C)c1ccc(C(F)(F)F)cn1 + nitric acid (O[N+](=O)[O-]) = CC(C)c1ccc(C(F)(F)F)c([N+](=O)[O-])n1 + water (O)	nitration of the aromatic ring with nitric acid	-22.9
CCC1CCCC(C(C)C)O1 + chlorine (ClCl) = CCC1CCCC(C(C)CCl)O1 + hydrogen chloride (Cl)	chlorination of a saturated carbon	-29.0
CN(C)c1ccc2ccc(Br)nc2c1 + hydrogen chloride (Cl) = CN(C)c1ccc2ccc(Cl)nc2c1 + hydrogen bromide (Br)	exchange of bromine for chlorine	0.6
NC(=O)COCO + chlorine (ClCl) = NC(=O)C(Cl)OCO + hydrogen chloride (Cl)	chlorination of a saturated carbon	-29.5